## Calculated electron affinities of radicals (isolated molecules, 298.15 K, from a machine-learned potential, ±2 kJ/mol)

radical: anion, electron affinity (kJ/mol)
CC(=O)OCNS(=O)(=O)c1cccc(C[NH])c1: CC(=O)OCNS(=O)(=O)c1cccc(C[NH-])c1, 143.7
[NH]CCN(C=O)CC=O: [NH-]CCN(C=O)CC=O, 149.8
C#CCCc1cccc([NH])c1: C#CCCc1cccc([NH-])c1, 170.4
CCC1C[C](Br)C(=O)O1: CCC1C[C-](Br)C(=O)O1, 197.9
C=Cc1cccc([CH]C(N)=O)c1: C=Cc1cccc([CH-]C(N)=O)c1, 200.4
NCCN([CH]C=O)C=O: NCCN(C=O)[CH-]C=O, 207.8
[CH2]C(=O)OCNS(=O)(=O)c1cccc(CN)c1: [CH2-]C(=O)OCNS(=O)(=O)c1cccc(CN)c1, 255.3
C=Cc1cccc(CC([NH])=O)c1: C=Cc1cccc(CC([NH-])=O)c1, 293.4
[C]#CCCc1cccc(N)c1: [C-]#CCCc1cccc(N)c1, 296.3
CC(=O)OC[N]S(=O)(=O)c1cccc(CN)c1: CC(=O)OC[N-]S(=O)(=O)c1cccc(CN)c1, 358.4